Isomers of C11H14N4O5S2 (calculated, gas phase, 298.15 K, ±0.9 kcal/mol)

isomer,ΔH relative to the lowest isomer listed (kcal/mol)
CNc1cc(S(C)(=O)=O)nc2csc(N[C@H](OC)[N+](=O)[O-])c12,0.0
CS[C@H](c1cncnc1)c1c(S(=O)(=O)[C@@H](C)O)noc1NO,4.8